A distorted molecule: calculated positions (pm) and forces (nN, ±0.014); atoms in the order of the SMILES, hydrogens last

CC#C[C@@H](N)C(=O)NCC(F)F:

Energy above the relaxed shape: 1732 zJ

{"atoms": ["C", "C", "C", "C", "N", "C", "O", "N", "C", "C", "F", "F", "H", "H", "H", "H", "H", "H", "H", "H", "H", "H"],
 "positions": [[92.2, -339.6, 76.4], [6.1, -262.4, 70.0], [-77.6, -141.0, 42.8], [-177.7, -52.2, 18.0], [-255.7, -21.1, 166.1], [-103.4, 77.5, -37.1], [-161.7, 188.7, -8.3], [2.2, 58.2, -94.8], [79.8, 162.6, -166.2], [157.6, 242.5, -64.8], [231.2, 335.8, -120.4], [265.1, 155.5, -22.7], [42.4, -427.7, 118.8], [145.4, -363.8, -12.1], [152.9, -317.4, 158.4], [-246.4, -57.4, -33.0], [-295.6, 70.3, 142.9], [-188.9, 4.9, 208.5], [47.9, -18.8, -75.9], [2.3, 244.5, -198.3], [143.8, 127.8, -253.7], [121.9, 297.9, 27.9]],
 "forces": [[21.917, -23.316, 3.487], [-38.083, 40.347, -7.119], [13.752, -20.287, 3.789], [15.49, 8.256, 18.049], [-15.848, -5.938, -16.457], [-14.912, 6.066, 9.677], [2.91, -3.819, -2.679], [7.98, 7.05, -9.634], [-3.938, 3.698, 0.494], [5.246, -1.591, 3.228], [0.485, 3.167, -3.276], [-2.433, -0.165, 0.774], [0.631, -1.72, -0.574], [1.335, -0.761, -1.228], [3.392, 0.477, 1.963], [-19.562, -3.829, -15.338], [-0.806, -0.375, -0.253], [19.09, 6.334, 13.065], [4.313, -8.264, 1.38], [1.793, -2.908, -0.036], [-1.424, 0.425, 2.436], [-1.329, -2.845, -1.748]]}